Computed bond strengths of c1ccc(OC2CSCS2)cc1 (isolated molecules, 298.15 K, ±2 kJ/mol)

bond: radicals formed; bond dissociation enthalpy (kJ/mol)
C-O: [O]c1ccccc1 (phenoxy radical) + [CH]1CSCS1; 249
C-H: [CH]1SCC(Oc2ccccc2)S1 + [H] (hydrogen atom); 365
C-H: [CH]1SCSC1Oc1ccccc1 + [H] (hydrogen atom); 381
C-H: c1ccc(O[C]2CSCS2)cc1 + [H] (hydrogen atom); 386
C-O: [c]1ccccc1 (phenyl radical) + [O]C1CSCS1; 411
C-H: [c]1ccccc1OC1CSCS1 + [H] (hydrogen atom); 468
C-H: [c]1cccc(OC2CSCS2)c1 + [H] (hydrogen atom); 471
C-H: [c]1ccc(OC2CSCS2)cc1 + [H] (hydrogen atom); 476